Calculated vibrations (gas phase, harmonic)

COC([SiH3])(COC(F)(F)F)OC, C5H11F3O3Si:

Harmonic vibrations (cm^-1): 17, 41, 79, 98, 104, 124, 145, 160, 177, 207, 236, 263, 302, 328, 356, 411, 441, 474, 547, 624, 626, 641, 650, 671, 741, 879, 892, 921, 956, 967, 1007, 1054, 1092, 1130, 1165, 1174, 1181, 1186, 1192, 1223, 1242, 1277, 1296, 1320, 1420, 1466, 1477, 1507, 1508, 1512, 1518, 1532, 2251, 2275, 2295, 3026, 3034, 3072, 3101, 3108, 3130, 3150, 3154
Zero-point energy: 438 kJ/mol
Entropy at 298.15 K (vibrations below 60 cm^-1 counted as 60): 500.9 J/(mol K)
Rotational constants (GHz): 1.343, 0.464, 0.423

COC([SiH3])(Cc1ccc(Cl)cc1)OC, C10H15ClO2Si:

Harmonic vibrations (cm^-1): 35, 43, 74, 94, 118, 135, 149, 176, 195, 208, 227, 238, 275, 306, 329, 357, 386, 410, 417, 446, 500, 554, 627, 642, 652, 666, 700, 736, 831, 842, 850, 869, 920, 952, 956, 966, 982, 988, 1035, 1039, 1088, 1118, 1120, 1129, 1156, 1178, 1183, 1199, 1208, 1220, 1236, 1268, 1314, 1336, 1347, 1440, 1465, 1476, 1480, 1505, 1507, 1514, 1522, 1531, 1620, 1647, 2256, 2264, 2268, 3016, 3030, 3045, 3091, 3100, 3104, 3145, 3147, 3180, 3200, 3212, 3215
Zero-point energy: 598 kJ/mol
Entropy at 298.15 K (vibrations below 60 cm^-1 counted as 60): 523.0 J/(mol K)
Rotational constants (GHz): 1.224, 0.252, 0.249